Heats of reaction, computed (isolated molecules, 298.15 K, ±2 kJ/mol)

reaction: heat of reaction (kJ/mol)
C=CC1CC1C=O + OO -> C=CC1CC1C(=O)O + O: -370
C=CC1CC1C=O + CN -> C=CC1CC1C=NC + O: -16
C=CC1CC1C=O + Br -> O=CC1CC1CCBr: -71
C=CC1CC1C=O + C -> C=C + CC1CC1C=O: 20
C=CC1CC1C=O + ClCl -> C=CC1(Cl)CC1C=O + Cl: -110
C=CC1CC1C=O + C#N -> C=CC1CC1C(O)C#N: -45
C=CC1CC1C=O + O -> O=CC1CC1CCO: -34
C=CC1CC1C=O + Cl -> O=CC1CC1CCCl: -62
C=CC1CC1CC + Br -> CCC1CC1C(C)Br: -86
C=CC1CC1CC + O -> CCC1CC1CCO: -38
C=CC1CC1CC + [H][H] -> CCC1CC1CC: -126
C=CC1CC1CC + C=CC=C -> CCC1CC1C1CC=CCC1: -168
C=CC1CC1CC + BrBr -> CCC1CC1C(Br)CBr: -128
C=CC1CC1CC + [H][H] -> C=CCCCCC: -141
C=CC1CC1CC + ClCl -> C=CC1CC1CCCl + Cl: -118
C=CC1CC1CC + Cl -> CCC1CC1C(C)Cl: -76
C=CC1CC1CCl + O -> CC(O)C1CC1CCl: -55
C=CC1CC1CCl + BrBr -> ClCC1CC1C(Br)CBr: -126
C=CC1CC1CCl + [H][H] -> C=CC(C)CCCl: -151
C=CC1CC1CCl + C -> C=CC1CC1C + CCl: 20
C=CC1CC1CCl + Br -> CC(Br)C1CC1CCl: -85
C=CC1CC1CCl + O -> OCCC1CC1CCl: -42
C=CC1CC1CCl + O -> C=CC1CC1CO + Cl: 23
C=CC1CC1CCl + [H][H] -> CCC1CC1CCl: -128